Geometry (calculated, isolated molecules, Å, at the energy minimum):

21
C6H12O2Si
Si -0.291 1.916 0.127
H 0.683 0.272 2.677
H 0.065 -2.889 -0.255
C -0.168 1.177 -1.600
C -0.160 -0.347 -1.662
H 0.971 2.510 0.602
H -0.480 1.448 3.263
C 0.951 -2.472 -0.739
O 1.467 -0.296 0.067
C -0.383 0.491 2.749
H -1.141 -0.754 -1.402
C -0.946 0.600 1.359
H 0.752 1.565 -2.042
H 1.836 -2.785 -0.194
H -0.992 1.555 -2.205
H -0.895 -0.290 3.307
H 0.063 -0.705 -2.670
O -1.822 -0.159 0.967
H 0.974 -2.851 -1.759
H -1.313 2.990 0.127
C 0.830 -0.975 -0.716

Structure: CC(=O)CC[SiH2]C(C)=O